**Conformers of O=C(Nc1nn[nH]n1)c1nccnc1O/C=N\c1nccnn1 (calculated, gas phase, atoms numbered as in the SMILES, hydrogens last, ±0.4 kJ/mol)**

conformer	shape	energy above the lowest (kJ/mol)
1	O1-C2-N3-C4 -175°; C2-N3-C4-N5 -40°; O1-C2-C9-N10 -62°; N13-C14-O15-C16 22°; C14-O15-C16-N17 -167°	0.0
2	O1-C2-N3-C4 -179°; C2-N3-C4-N5 7°; O1-C2-C9-N10 -69°; N13-C14-O15-C16 -34°; C14-O15-C16-N17 -170°	3.0
3	O1-C2-N3-C4 -178°; C2-N3-C4-N5 -172°; O1-C2-C9-N10 -71°; N13-C14-O15-C16 -33°; C14-O15-C16-N17 -168°	7.2
4	O1-C2-N3-C4 2°; C2-N3-C4-N5 -14°; O1-C2-C9-N10 -179°; N13-C14-O15-C16 -6°; C14-O15-C16-N17 178°	11.1